Interaction energies (computed, gas phase, molecules kept rigid in the shapes that they have in contact, zero with the same shapes far apart, ±0.4 kJ/mol):

CC/C=C/O and C=O (formaldehyde), H···O

distance (Å): energy (kJ/mol)
1.56: -7
1.76: -23
1.96: -27
2.16: -25
2.36: -22
2.66: -16
2.96: -12
3.46: -7
3.96: -4
4.96: -2
5.96: -1
7.96: 0

C/C=C/N(C)C and CF (fluoromethane), C···C

3.12: -6
3.32: -13
3.52: -14
3.72: -13
3.92: -12
4.22: -9
4.52: -7
5.02: -4
5.52: -2
6.52: -1
7.52: -1
9.52: 0

NC=O (formamide) and CC(C)C (isobutane), N···C

3.12: -4
3.32: -10
3.52: -11
3.72: -11
3.92: -9
4.22: -7
4.52: -5
5.02: -3
5.52: -2
6.52: -1
7.52: 0
9.52: 0

O (water) and C#N (hydrogen cyanide), O···H

1.65: -9
1.85: -19
2.05: -22
2.25: -21
2.45: -18
2.75: -14
3.05: -11
3.55: -8
4.05: -5
5.05: -3
6.05: -2
8.05: -1

C[O-] (methoxide) and CC (ethane), O···H

1.62: -14
1.82: -27
2.02: -30
2.22: -29
2.42: -25
2.72: -20
3.02: -15
3.52: -9
4.02: -6
5.02: -3
6.02: -1
8.02: 0

O=CC1CC1 and CSC (dimethyl sulfide), H···S

2.46: -10
2.66: -17
2.86: -18
3.06: -17
3.26: -15
3.56: -12
3.86: -9
4.36: -6
4.86: -3
5.86: -2
6.86: -1
8.86: 0